## Bond strengths, calculated (isolated molecules, 298.15 K, from a machine-learned potential, ±0.5 kcal/mol)

### CC(=O)OC(C)CCCl

bond: radicals formed | bond dissociation enthalpy (kcal/mol)
C-C: [CH3] (methyl radical) + CC(CCCl)O[C]=O | 93.7
C-O: C[C]=O (acetyl radical) + CC([O])CCCl | 100.4
C-O: CC([O])=O + C[CH]CCCl | 90.8
C-C: CC(=O)O[CH]CCCl + [CH3] (methyl radical) | 90.4
C-C: C[CH]OC(C)=O + [CH2]CCl | 89.1
C-C: [CH2]C(C)OC(C)=O + [CH2]Cl | 90.0
C-Cl: [CH2]CC(C)OC(C)=O + [Cl] (chlorine atom) | 85.2
C-H: [CH2]C(=O)OC(C)CCCl + [H] (hydrogen atom) | 98.5
C-H: C[C](CCCl)OC(C)=O + [H] (hydrogen atom) | 100.0
C-H: [CH2]C(CCCl)OC(C)=O + [H] (hydrogen atom) | 103.0
C-H: CC(=O)OC(C)[CH]CCl + [H] (hydrogen atom) | 99.1
C-H: CC(=O)OC(C)C[CH]Cl + [H] (hydrogen atom) | 97.9

### CC(=O)OC(C)CS(C)(=O)=O

C-C: [CH3] (methyl radical) + CC(CS(C)(=O)=O)O[C]=O | 95.5
C-O: C[C]=O (acetyl radical) + CC([O])CS(C)(=O)=O | 101.2
C-O: CC([O])=O + C[CH]CS(C)(=O)=O | 88.2
C-C: CC(=O)O[CH]CS(C)(=O)=O + [CH3] (methyl radical) | 89.8
C-C: C[CH]OC(C)=O + [CH2]S(C)(=O)=O | 92.1
C-S: [CH2]C(C)OC(C)=O + C[S](=O)=O | 73.0
C-S: CC(=O)OC(C)C[S](=O)=O + [CH3] (methyl radical) | 72.7
C-H: [CH2]C(=O)OC(C)CS(C)(=O)=O + [H] (hydrogen atom) | 99.5
C-H: C[C](CS(C)(=O)=O)OC(C)=O + [H] (hydrogen atom) | 97.3
C-H: [CH2]C(CS(C)(=O)=O)OC(C)=O + [H] (hydrogen atom) | 103.4
C-H: CC(=O)OC(C)[CH]S(C)(=O)=O + [H] (hydrogen atom) | 100.7
C-H: [CH2]S(=O)(=O)CC(C)OC(C)=O + [H] (hydrogen atom) | 104.0

### CC(=O)OC(C)C[SiH3]

C-C: [CH3] (methyl radical) + CC(C[SiH3])O[C]=O | 93.6
C-O: C[C]=O (acetyl radical) + CC([O])C[SiH3] | 101.0
C-O: CC([O])=O + C[CH]C[SiH3] | 88.5
C-C: CC(=O)O[CH]C[SiH3] + [CH3] (methyl radical) | 88.5
C-C: C[CH]OC(C)=O + [CH2][SiH3] | 86.3
C-Si: [CH2]C(C)OC(C)=O + [SiH3] | 86.9
C-H: [CH2]C(=O)OC(C)C[SiH3] + [H] (hydrogen atom) | 98.5
C-H: C[C](C[SiH3])OC(C)=O + [H] (hydrogen atom) | 97.4
C-H: [CH2]C(C[SiH3])OC(C)=O + [H] (hydrogen atom) | 102.8
C-H: CC(=O)OC(C)[CH][SiH3] + [H] (hydrogen atom) | 98.2
Si-H: CC(=O)OC(C)C[SiH2] + [H] (hydrogen atom) | 92.6